Calculated proton affinities (gas phase, 298.15 K, machine-learned potential, ±0.6 kcal/mol):

COC1CCC(NC(C)=O)C(C=O)C1:

ion formed: atom, proton affinity (kcal/mol)
C[OH+]C1CCC(NC(C)=O)C(C=O)C1: O, 212.9

COC1CCC(NC(C)=O)CC1S:

COC1CCC(NC(C)=[OH+])CC1S: O, 218.8
COC1CCC(NC(C)=O)CC1[SH2+]: S, 200.0

COC1CCC(O)CC1NC(C)=O:

COC1CCC(O)CC1NC(C)=[OH+]: O, 227.8

COC1CCC(S(C)(=O)=O)C([N+](=O)[O-])C1:

COC1CCC(S(C)(=O)=[OH+])C([N+](=O)[O-])C1: O, 196.7

COC1CCC(S)C(NC(C)=O)C1:

COC1CCC(S)C(NC(C)=[OH+])C1: O, 221.9